Bonds broken and formed, calculated (isolated molecules, 298.15 K, bond dissociation enthalpies in kJ/mol, from a machine-learned potential, ±2 kJ/mol)

C=Cc1ccccc1C + BrBr (bromine) -> C=Cc1ccc(Br)cc1C + Br (hydrogen bromide); broken C-H in C=Cc1ccccc1C 472, Br-Br in BrBr (bromine) 192; formed C-Br in C=Cc1ccc(Br)cc1C 345, H-Br in Br (hydrogen bromide) 365; ΔH 664 - 710 = -46 kJ/mol